Vibrations, computed (gas phase, harmonic)

NC(=O)[C@H](NO)S(=O)(=O)/C(=N/c1nnns1)n1nnc(N)n1, C5H7N11O4S2

Vibrational wavenumbers, cm⁻¹: 36, 41, 56, 58, 65, 76, 93, 121, 127, 140, 151, 165, 192, 197, 251, 277, 289, 299, 332, 334, 359, 379, 396, 404, 433, 456, 469, 510, 531, 546, 560, 596, 615, 629, 636, 646, 660, 676, 698, 717, 763, 770, 780, 798, 888, 933, 941, 952, 1002, 1066, 1072, 1077, 1126, 1135, 1180, 1186, 1190, 1241, 1254, 1295, 1296, 1314, 1385, 1403, 1410, 1429, 1440, 1468, 1478, 1604, 1643, 1682, 1724, 1785, 3064, 3479, 3567, 3604, 3673, 3711, 3723
Zero-point energy: 115.4 kcal/mol
Entropy at 298.15 K (vibrations below 60 cm^-1 counted as 60): 624.1 J/(mol K)
Rotational constants (GHz): 0.398, 0.188, 0.160

NC(=O)[C@H](Nc1cccnc1Cl)c1ccc(F)nc1O, C12H10ClFN4O2

Vibrational wavenumbers, cm⁻¹: 27, 34, 51, 58, 71, 107, 135, 150, 185, 210, 251, 261, 286, 322, 338, 366, 379, 407, 428, 461, 470, 493, 528, 540, 558, 571, 573, 594, 609, 636, 669, 684, 711, 732, 748, 752, 776, 800, 837, 867, 872, 910, 942, 978, 1000, 1013, 1082, 1088, 1098, 1125, 1151, 1172, 1196, 1224, 1240, 1271, 1284, 1308, 1325, 1340, 1350, 1372, 1393, 1433, 1457, 1485, 1524, 1525, 1610, 1635, 1640, 1649, 1671, 1775, 2999, 3191, 3199, 3203, 3214, 3238, 3552, 3581, 3725, 3781
Zero-point energy: 136.5 kcal/mol
Entropy at 298.15 K (vibrations below 60 cm^-1 counted as 60): 560.1 J/(mol K)
Rotational constants (GHz): 0.455, 0.203, 0.170